Bonds broken and formed (calculated, isolated molecules, 298.15 K, bond dissociation enthalpies in kJ/mol, from a machine-learned potential, ±2 kJ/mol)

CC(=Cc1ccncc1)C1CO1 + chlorine (ClCl) → hydrogen chloride (Cl) + CC(=Cc1ccnc(Cl)c1)C1CO1
Broken: H-C in CC(=Cc1ccncc1)C1CO1 449.4, Cl-Cl in chlorine (ClCl) 242.0
Formed: H-Cl in hydrogen chloride (Cl) 431.1, C-Cl in CC(=Cc1ccnc(Cl)c1)C1CO1 390.5
ΔH = 691.4 - 821.6 = -130.2 kJ/mol

CC(=O)C(C)=CBr + chlorine (ClCl) → hydrogen chloride (Cl) + CC(=CBr)C(=O)CCl
Broken: H-C in CC(=O)C(C)=CBr 406.1, Cl-Cl in chlorine (ClCl) 242.0
Formed: H-Cl in hydrogen chloride (Cl) 431.1, C-Cl in CC(=CBr)C(=O)CCl 316.6
ΔH = 648.1 - 747.7 = -99.6 kJ/mol